# Heats of reaction, computed (isolated molecules, 298.15 K, ±0.5 to 1.1 kcal/mol)

reaction: reaction enthalpy (kcal/mol)
COC(=O)CC(=O)C=CCF + methylamine, CN ⇌ CN=C(C=CCF)CC(=O)OC + water, O: -1.4
CN(C)N1C=CC=CC1 + hydrogen bromide, Br ⇌ CN(C)N1CC=CCC1Br: -16.1
ClC1=CCCC1 + chlorine, ClCl ⇌ ClC1=CCC(Cl)C1 + hydrogen chloride, Cl: -30.1
O=CC(CC(Cl)(C=NO)n1ccnn1)c1ccnnn1 + methanol, CO ⇌ COC(O)C(CC(Cl)(C=NO)n1ccnn1)c1ccnnn1: -11.0